Bond lengths and angles (computed, isolated molecules, atoms numbered as in the SMILES, hydrogens last)

CS(=O)(=O)Cc1ccc(F)cc1:

| bond | length (Å) |
| --- | --- |
| C1-S2 | 1.766 |
| S2=O3 | 1.434 |
| S2=O4 | 1.433 |
| S2-C5 | 1.788 |
| C5-C6 | 1.499 |
| C6:C7 | 1.396 |
| C7:C8 | 1.388 |
| C8:C9 | 1.384 |
| C9-F10 | 1.341 |
| C9:C11 | 1.382 |
| C11:C12 | 1.391 |
| C12:C6 | 1.394 |
| C1-H13 | 1.087 |
| C1-H14 | 1.086 |
| C1-H15 | 1.087 |
| C5-H16 | 1.091 |
| C5-H17 | 1.089 |
| C7-H18 | 1.081 |
| C8-H19 | 1.080 |
| C11-H20 | 1.079 |
| C12-H21 | 1.082 |

| angle | value (degrees) |
| --- | --- |
| C1-S2-O3 | 108.0 |
| C1-S2-O4 | 108.4 |
| C1-S2-C5 | 104.1 |
| O3-S2-O4 | 120.0 |
| O3-S2-C5 | 108.1 |
| O4-S2-C5 | 107.1 |
| S2-C5-C6 | 113.9 |
| C5-C6-C7 | 120.7 |
| C5-C6-C12 | 120.1 |
| C7-C6-C12 | 119.1 |
| C6-C7-C8 | 120.6 |
| C7-C8-C9 | 118.6 |
| C8-C9-F10 | 118.8 |
| C8-C9-C11 | 122.3 |

FC(F)(F)Oc1cc2c(o1)S[C@@H](/N=C/[C@@H]1CC[C@H](Cl)NC1)N2:

| bond | length (Å) |
| --- | --- |
| F1-C2 | 1.329 |
| C2-F3 | 1.315 |
| C2-F4 | 1.326 |
| C2-O5 | 1.364 |
| O5-C6 | 1.358 |
| C6:C7 | 1.357 |
| C7:C8 | 1.431 |
| C8:C9 | 1.350 |
| C9:O10 | 1.353 |
| C9-S11 | 1.733 |
| S11-C12 | 1.888 |
| C12-N13 | 1.443 |
| N13=C14 | 1.272 |
| C14-C15 | 1.491 |
| C15-C16 | 1.530 |
| C16-C17 | 1.522 |
| C17-C18 | 1.523 |
| C18-Cl19 | 1.813 |
| C18-N20 | 1.435 |
| N20-C21 | 1.456 |
| C12-N22 | 1.460 |
| O10:C6 | 1.364 |
| C21-C15 | 1.535 |
| N22-C8 | 1.414 |
| C7-H23 | 1.075 |
| C12-H24 | 1.086 |
| C14-H25 | 1.093 |
| C15-H26 | 1.093 |
| C16-H27 | 1.090 |
| C16-H28 | 1.093 |
| C17-H29 | 1.089 |
| C17-H30 | 1.094 |
| C18-H31 | 1.086 |
| N20-H32 | 1.011 |
| C21-H33 | 1.089 |
| C21-H34 | 1.093 |
| N22-H35 | 1.012 |

| angle | value (degrees) |
| --- | --- |
| F1-C2-F3 | 108.9 |
| F1-C2-F4 | 107.6 |
| F1-C2-O5 | 111.6 |
| F3-C2-F4 | 109.3 |
| F3-C2-O5 | 107.2 |
| F4-C2-O5 | 112.1 |
| C2-O5-C6 | 115.5 |
| O5-C6-C7 | 132.0 |
| O5-C6-O10 | 114.7 |
| C7-C6-O10 | 113.2 |
| C6-C7-C8 | 103.8 |
| C7-C8-C9 | 106.9 |
| C7-C8-N22 | 137.9 |
| C9-C8-N22 | 115.1 |